**Vibrations (computed, gas phase, harmonic)**

N=C(COC(F)(F)F)c1cccs1, C7H6F3NOS:

Frequencies (harmonic, cm-1): 28, 36, 57, 64, 142, 172, 241, 268, 292, 435, 445, 454, 481, 548, 590, 604, 625, 663, 676, 725, 764, 771, 838, 872, 877, 905, 921, 944, 1052, 1074, 1101, 1125, 1180, 1202, 1242, 1268, 1312, 1337, 1369, 1388, 1427, 1475, 1506, 1567, 1684, 3074, 3129, 3209, 3228, 3251, 3476
Zero-point energy: 80.2 kcal/mol
Entropy at 298.15 K (vibrations below 60 cm^-1 counted as 60): 457.9 J/(mol K)
Rotational constants (GHz): 1.976, 0.315, 0.291

N=C(COc1ccccc1)c1ccccc1, C14H13NO:

Frequencies (harmonic, cm-1): 24, 34, 52, 64, 130, 194, 195, 230, 238, 327, 406, 417, 424, 438, 512, 513, 566, 581, 622, 626, 661, 701, 703, 763, 765, 788, 830, 861, 880, 898, 912, 952, 978, 990, 996, 998, 1014, 1015, 1018, 1046, 1052, 1069, 1101, 1105, 1126, 1172, 1173, 1195, 1197, 1213, 1279, 1281, 1322, 1330, 1353, 1359, 1365, 1439, 1486, 1492, 1503, 1534, 1538, 1627, 1638, 1652, 1654, 1688, 3005, 3050, 3181, 3186, 3188, 3193, 3198, 3206, 3208, 3213, 3217, 3221, 3473
Zero-point energy: 148.5 kcal/mol
Entropy at 298.15 K (vibrations below 60 cm^-1 counted as 60): 483.2 J/(mol K)
Rotational constants (GHz): 1.737, 0.211, 0.188

N=C(CS)CC(=O)O, C4H7NO2S:

Frequencies (harmonic, cm-1): 29, 83, 87, 167, 251, 288, 352, 404, 425, 564, 613, 695, 730, 785, 877, 894, 914, 917, 995, 1034, 1054, 1202, 1254, 1265, 1295, 1315, 1415, 1444, 1448, 1512, 1718, 1829, 2706, 3045, 3062, 3106, 3113, 3295, 3439
Zero-point energy: 70.9 kcal/mol
Entropy at 298.15 K (vibrations below 60 cm^-1 counted as 60): 390.3 J/(mol K)
Rotational constants (GHz): 5.400, 0.718, 0.646

N=C(CS)c1ccc(N)cc1, C8H10N2S:

Frequencies (harmonic, cm-1): 37, 80, 123, 138, 247, 266, 277, 301, 307, 384, 415, 458, 482, 552, 582, 607, 650, 726, 752, 763, 811, 831, 844, 856, 928, 960, 987, 994, 1032, 1034, 1092, 1147, 1190, 1216, 1222, 1273, 1313, 1326, 1360, 1398, 1454, 1471, 1559, 1624, 1654, 1671, 1678, 2704, 3061, 3113, 3173, 3174, 3198, 3213, 3426, 3572, 3677
Zero-point energy: 104.9 kcal/mol
Entropy at 298.15 K (vibrations below 60 cm^-1 counted as 60): 426.0 J/(mol K)
Rotational constants (GHz): 3.232, 0.412, 0.368

N=C(C[SiH3])c1ccc([N+](=O)[O-])cc1, C8H10N2O2Si:

Frequencies (harmonic, cm-1): 19, 46, 63, 81, 106, 147, 178, 250, 293, 305, 415, 441, 454, 497, 520, 533, 571, 600, 638, 668, 691, 743, 768, 797, 847, 862, 869, 888, 918, 942, 963, 968, 985, 1013, 1018, 1034, 1122, 1134, 1143, 1184, 1191, 1204, 1321, 1346, 1385, 1391, 1441, 1466, 1534, 1585, 1642, 1648, 1667, 2258, 2265, 2268, 3052, 3106, 3213, 3221, 3238, 3239, 3461
Zero-point energy: 105.6 kcal/mol
Entropy at 298.15 K (vibrations below 60 cm^-1 counted as 60): 471.9 J/(mol K)
Rotational constants (GHz): 1.695, 0.326, 0.286

N=C(Cc1ccc(C(F)(F)F)cc1)C1CCC1, C13H14F3N:

Frequencies (harmonic, cm-1): 4, 20, 32, 42, 74, 103, 148, 161, 191, 233, 291, 299, 342, 374, 409, 415, 433, 495, 513, 574, 584, 601, 621, 646, 681, 736, 756, 779, 794, 832, 858, 864, 899, 919, 941, 944, 963, 976, 978, 995, 1025, 1039, 1063, 1090, 1126, 1132, 1145, 1176, 1190, 1204, 1205, 1208, 1228, 1247, 1256, 1262, 1275, 1285, 1315, 1328, 1338, 1352, 1359, 1420, 1450, 1479, 1484, 1492, 1518, 1559, 1630, 1667, 1692, 3045, 3047, 3055, 3059, 3074, 3113, 3119, 3123, 3139, 3180, 3181, 3206, 3212, 3430
Zero-point energy: 155.5 kcal/mol
Entropy at 298.15 K (vibrations below 60 cm^-1 counted as 60): 525.0 J/(mol K)
Rotational constants (GHz): 0.964, 0.207, 0.195